Computed conformers (gas phase, atoms numbered as in the SMILES, hydrogens last, from a machine-learned potential, ±0.1 kcal/mol)

CO[C@](O)(CC1CC1)c1ccc(Cl)cc1

conformer: shape, ΔE (kcal/mol)
- 1: C1-O2-C3-O4 -56°; O2-C3-O4-H19 -73°; O2-C3-C5-C6 64°; C3-C5-C6-C7 88°; O2-C3-C9-C10 43°, 0.00
- 2: C1-O2-C3-O4 -59°; O2-C3-O4-H19 -62°; O2-C3-C5-C6 179°; C3-C5-C6-C7 90°; O2-C3-C9-C10 44°, 0.90
- 3: C1-O2-C3-O4 62°; O2-C3-O4-H19 65°; O2-C3-C5-C6 -56°; C3-C5-C6-C7 -159°; O2-C3-C9-C10 -162°, 1.28
- 4: C1-O2-C3-O4 -55°; O2-C3-O4-H19 -67°; O2-C3-C5-C6 -60°; C3-C5-C6-C7 -160°; O2-C3-C9-C10 -151°, 1.36
- 5: C1-O2-C3-O4 -59°; O2-C3-O4-H19 -68°; O2-C3-C5-C6 180°; C3-C5-C6-C7 -89°; O2-C3-C9-C10 -138°, 1.60

N#C[C@H]1CO[C@@H](C#N)C1

- 1: differs in other angles, 0.00
- 2: differs in other angles, 2.01

CC#C[C@H]1C=CCC[C@H]1CO

- 1: C8-C9-C10-O11 173°; C9-C10-O11-H25 -78°, 0.00
- 2: C8-C9-C10-O11 -156°; C9-C10-O11-H25 -60°, 0.96
- 3: C8-C9-C10-O11 -177°; C9-C10-O11-H25 -171°, 0.98
- 4: C8-C9-C10-O11 -56°; C9-C10-O11-H25 -174°, 1.98
- 5: C8-C9-C10-O11 72°; C9-C10-O11-H25 68°, 2.29

CC#C[C@H]1C=CCC[C@@H]1CO

- 1: C8-C9-C10-O11 -59°; C9-C10-O11-H25 -173°, 0.00
- 2: C8-C9-C10-O11 174°; C9-C10-O11-H25 -62°, 0.91
- 3: C8-C9-C10-O11 172°; C9-C10-O11-H25 175°, 1.07
- 4: C8-C9-C10-O11 169°; C9-C10-O11-H25 86°, 1.85
- 5: C8-C9-C10-O11 174°; C9-C10-O11-H25 177°, 3.45

CC(C)(C)c1cnc(CNc2nnc[nH]2)cn1

- 1: C1-C2-C5-C6 -121°; N7-C8-C9-N10 -75°; C8-C9-N10-C11 92°; C9-N10-C11-N12 142°; hydrogen bond N15-H···N7 2.02 Å, 0.00
- 2: C1-C2-C5-C6 65°; N7-C8-C9-N10 72°; C8-C9-N10-C11 -94°; C9-N10-C11-N12 -140°; hydrogen bond N15-H···N7 2.03 Å, 0.81
- 3: C1-C2-C5-C6 -123°; N7-C8-C9-N10 -55°; C8-C9-N10-C11 -71°; C9-N10-C11-N12 -11°, 0.88
- 4: C1-C2-C5-C6 -123°; N7-C8-C9-N10 -29°; C8-C9-N10-C11 167°; C9-N10-C11-N12 9°, 1.27